Conformers (calculated, isolated molecules, atoms numbered as in the SMILES, hydrogens last, from a machine-learned potential, ±0.4 kJ/mol)

C1CNS[C@H]2C[C@H](CN[C@@]34CCCNCO[C@@H]3NCNC4)C[C@H]2C1

conformer	shape	relative energy (kJ/mol)
1	C6-C7-C8-N9 -63°; C7-C8-N9-C10 170°; C8-N9-C10-C11 39°; N9 on C10 axial; C11 on C10 equatorial; O16 on C17 axial	0.00
2	C6-C7-C8-N9 -65°; C7-C8-N9-C10 166°; C8-N9-C10-C11 38°; N9 on C10 axial; C11 on C10 equatorial; O16 on C17 axial	0.05
3	C6-C7-C8-N9 62°; C7-C8-N9-C10 172°; C8-N9-C10-C11 38°; N9 on C10 axial; C11 on C10 equatorial; O16 on C17 axial	1.36
4	C6-C7-C8-N9 -178°; C7-C8-N9-C10 171°; C8-N9-C10-C11 43°	34.60
5	C6-C7-C8-N9 -57°; C7-C8-N9-C10 167°; C8-N9-C10-C11 44°	34.70

C1CNS[C@H]2C[C@@H](CN[C@]34CCCNCO[C@H]3NCNC4)C[C@H]2C1

conformer	shape	relative energy (kJ/mol)
1	C6-C7-C8-N9 -60°; C7-C8-N9-C10 -103°; C8-N9-C10-C11 -51°; N9 on C10 equatorial; C11 on C10 axial; O16 on C17 equatorial	0.00
2	C6-C7-C8-N9 -177°; C7-C8-N9-C10 -170°; C8-N9-C10-C11 79°; N9 on C10 axial; C11 on C10 equatorial; O16 on C17 axial; hydrogen bond N9-H···N20 2.23 Å	2.69
3	C6-C7-C8-N9 62°; C7-C8-N9-C10 -158°; C8-N9-C10-C11 79°; N9 on C10 axial; C11 on C10 equatorial; O16 on C17 axial; hydrogen bond N9-H···N20 2.24 Å	2.76
4	C6-C7-C8-N9 -177°; C7-C8-N9-C10 176°; C8-N9-C10-C11 -53°; N9 on C10 equatorial; C11 on C10 axial; O16 on C17 equatorial	5.64
5	C6-C7-C8-N9 178°; C7-C8-N9-C10 177°; C8-N9-C10-C11 -80°; N9 on C10 axial; C11 on C10 equatorial; O16 on C17 axial	9.74

C1CNS[C@H]2CCCS[C@@H]2C1

conformer	shape	relative energy (kJ/mol)
1	S4 on C5 equatorial; C11 on C10 equatorial	0.00
2	S4 on C5 equatorial; C11 on C10 equatorial	6.20
3	differs in other angles	10.88
4	differs in other angles	11.29
5	differs in other angles	20.69

C1CO[C@H](CO[C@H]2CCCSCSC2)SC1

conformer	shape	relative energy (kJ/mol)
1	O3-C4-C5-O6 75°; C4-C5-O6-C7 -171°; C5-O6-C7-C8 72°; C5 on C4 equatorial	0.00
2	O3-C4-C5-O6 175°; C4-C5-O6-C7 152°; C5-O6-C7-C8 152°; C5 on C4 equatorial	3.95
3	O3-C4-C5-O6 -178°; C4-C5-O6-C7 -102°; C5-O6-C7-C8 74°; C5 on C4 equatorial	4.73
4	O3-C4-C5-O6 -70°; C4-C5-O6-C7 180°; C5-O6-C7-C8 69°; C5 on C4 equatorial	4.73
5	O3-C4-C5-O6 69°; C4-C5-O6-C7 82°; C5-O6-C7-C8 84°; C5 on C4 equatorial	5.24

C1CO[C@H](CO[C@@H]2CCCSCSC2)SC1

conformer	shape	relative energy (kJ/mol)
1	O3-C4-C5-O6 -70°; C4-C5-O6-C7 87°; C5-O6-C7-C8 -136°; C5 on C4 equatorial	0.00
2	O3-C4-C5-O6 66°; C4-C5-O6-C7 -98°; C5-O6-C7-C8 -77°; C5 on C4 equatorial	1.66
3	O3-C4-C5-O6 60°; C4-C5-O6-C7 61°; C5-O6-C7-C8 -178°; C5 on C4 equatorial	2.96
4	O3-C4-C5-O6 -71°; C4-C5-O6-C7 171°; C5-O6-C7-C8 -168°; C5 on C4 equatorial	3.60

C1CO[C@H](/N=N/[C@H]2CC[C@H]3SCO[C@@H]3N2)C1

conformer	shape	relative energy (kJ/mol)
1	O3-C4-N5-N6 134°; N5-N6-C7-C8 -139°; N6 on C7 axial; S11 on C10 equatorial; O13 on C14 equatorial	0.00
2	O3-C4-N5-N6 -14°; N5-N6-C7-C8 107°; N6 on C7 axial; S11 on C10 equatorial; O13 on C14 equatorial	6.30
3	O3-C4-N5-N6 122°; N5-N6-C7-C8 100°; N6 on C7 axial; S11 on C10 equatorial; O13 on C14 equatorial	11.02
4	O3-C4-N5-N6 -15°; N5-N6-C7-C8 98°; N6 on C7 axial; S11 on C10 equatorial; O13 on C14 equatorial	12.06